Vibrations, calculated (isolated molecules, harmonic)

**NS(=O)(=O)CCC(=O)O, C3H7NO4S**

Harmonic vibrations (cm^-1): 40, 71, 147, 190, 242, 307, 319, 363, 460, 491, 498, 516, 563, 625, 650, 669, 756, 804, 876, 935, 974, 1072, 1119, 1165, 1187, 1211, 1255, 1327, 1341, 1414, 1444, 1457, 1461, 1605, 1803, 3066, 3082, 3123, 3144, 3510, 3634, 3769
Zero-point energy: 75.3 kcal/mol
Entropy at 298.15 K (vibrations below 60 cm^-1 counted as 60): 397.6 J/(mol K)
Rotational constants (GHz): 3.011, 0.919, 0.855

**NS(=O)(=O)CCc1ccccc1, C8H11NO2S**

Harmonic vibrations (cm^-1): 49, 53, 77, 160, 186, 244, 296, 333, 357, 413, 424, 470, 487, 507, 524, 575, 597, 628, 714, 736, 762, 775, 856, 867, 916, 948, 959, 994, 1010, 1018, 1030, 1051, 1087, 1102, 1158, 1175, 1192, 1201, 1230, 1238, 1317, 1341, 1362, 1381, 1417, 1455, 1484, 1493, 1534, 1589, 1632, 1653, 3051, 3064, 3112, 3126, 3165, 3182, 3190, 3199, 3210, 3522, 3649
Zero-point energy: 116.5 kcal/mol
Entropy at 298.15 K (vibrations below 60 cm^-1 counted as 60): 436.2 J/(mol K)
Rotational constants (GHz): 1.742, 0.535, 0.515

**NS(=O)(=O)CO, CH5NO3S**

Harmonic vibrations (cm^-1): 120, 180, 241, 296, 384, 429, 432, 488, 532, 588, 755, 907, 964, 1082, 1117, 1184, 1198, 1346, 1396, 1429, 1479, 1589, 3046, 3154, 3553, 3672, 3801
Zero-point energy: 50.5 kcal/mol
Entropy at 298.15 K (vibrations below 60 cm^-1 counted as 60): 338.0 J/(mol K)
Rotational constants (GHz): 4.620, 2.532, 2.468